## Calculated conformers of CC(=O)[C@@]1(C)CCCC[C@H]1Oc1ccncc1 (isolated molecules, atoms numbered as in the SMILES, hydrogens last, ±0.1 kcal/mol)

conformer: shape | ΔE (kcal/mol)
1: C1-C2-C4-C5 76°; C9-C10-O11-C12 -80°; C10-O11-C12-C13 -1°; C2 on C4 equatorial; C5 on C4 axial; O11 on C10 axial | 0.00
2: C1-C2-C4-C5 24°; C9-C10-O11-C12 -79°; C10-O11-C12-C13 177°; C2 on C4 axial; C5 on C4 equatorial; O11 on C10 equatorial | 1.29
3: C1-C2-C4-C5 -112°; C9-C10-O11-C12 -94°; C10-O11-C12-C13 139°; C2 on C4 equatorial; C5 on C4 axial; O11 on C10 axial | 1.35
4: C1-C2-C4-C5 -31°; C9-C10-O11-C12 -79°; C10-O11-C12-C13 -2°; C2 on C4 axial; C5 on C4 equatorial; O11 on C10 equatorial | 1.86
5: C1-C2-C4-C5 74°; C9-C10-O11-C12 -135°; C10-O11-C12-C13 2°; C2 on C4 axial; C5 on C4 equatorial; O11 on C10 equatorial | 2.25